Heats of reaction, calculated (gas phase, 298.15 K, ±2 to 5 kJ/mol)

reaction	heat of reaction (kJ/mol)
C#CCCc1cccc(C(C)=O)c1 + NO ⇌ C#CCCc1cccc(C(C)=NO)c1 + O	-41
C#CCCc1cccc(C(C)=O)c1 + CO ⇌ C#CCCc1cccc(C(C)(O)OC)c1	-30
C#CCCc1cccc(C(C)=O)c1 + O[N+](=O)[O-] ⇌ C#CCCc1cc(C(C)=O)cc([N+](=O)[O-])c1 + O	-127
C#CCCc1cccc(C(C)=O)c1 + ClCl ⇌ C#CCC(Cl)c1cccc(C(C)=O)c1 + Cl	-121
C#CCCc1cccc(C(C)=O)c1 + C#N ⇌ C#CCCc1cccc(C(C)(O)C#N)c1	-34
C#CCCc1cccc(C(C)=O)c1 + ClCl ⇌ C#CCCc1cc(C(C)=O)ccc1Cl + Cl	-126
C#CCCc1cccc(C(C)=O)c1 + [H][H] ⇌ C=CCCc1cccc(C(C)=O)c1	-167
C#CCCc1cccc(C(C)=O)c1 + O[N+](=O)[O-] ⇌ C#CCCc1ccc([N+](=O)[O-])c(C(C)=O)c1 + O	-103
CC(=O)Oc1ccc(N(C)C)cc1 + ClCl ⇌ CC(=O)Oc1ccc(N(C)CCl)cc1 + Cl	-139
CC(=O)Oc1ccc(N(C)C)cc1 + O[N+](=O)[O-] ⇌ CC(=O)Oc1ccc(N(C)C)c([N+](=O)[O-])c1 + O	-101
CC(=O)Oc1ccc(N(C)C)cc1 + ClCl ⇌ CC(=O)Oc1ccc(N(C)C)c(Cl)c1 + Cl	-114
CC(=O)Oc1ccc(N(C)C)cc1 + ClCl ⇌ CN(C)c1ccc(OC(=O)CCl)cc1 + Cl	-96
CC(=O)Oc1ccc(N(C)C)cc1 + O[N+](=O)[O-] ⇌ CC(=O)Oc1ccc(N(C)C)cc1[N+](=O)[O-] + O	-116
CC(=O)Oc1ccc(N(C)C)cc1 + ClCl ⇌ CC(=O)Oc1ccc(N(C)C)cc1Cl + Cl	-122
CC(=O)Oc1ccc(N(C)C)cc1 + O ⇌ CC(=O)O + CN(C)c1ccc(O)cc1	-4
CC(=O)Oc1ccc(N(C)C)cc1 + C ⇌ CC + CN(C)c1ccc(OC=O)cc1	42
FCN1C=CNC=C1 + O ⇌ OC1CNC=CN1CF	-58
FCN1C=CNC=C1 + ClCl ⇌ FC(Cl)N1C=CNC=C1 + Cl	-127
FCN1C=CNC=C1 + Br ⇌ FCN1C=CNCC1Br	-72
FCN1C=CNC=C1 + BrBr ⇌ FCN1C=CNC(Br)C1Br	-136
FCN1C=CNC=C1 + Br ⇌ FCN1C=CNC(Br)C1	-78
FCN1C=CNC=C1 + [H][H] ⇌ FCN1C=CNCC1	-111
FCN1C=CNC=C1 + O ⇌ OC1CN(CF)C=CN1	-64
FCN1C=CNC=C1 + Cl ⇌ FCN1C=CNC(Cl)C1	-69
O=[N+]([O-])c1cncc(O)c1 + O[N+](=O)[O-] ⇌ O=[N+]([O-])c1cc(O)cnc1[N+](=O)[O-] + O	-80
O=[N+]([O-])c1cncc(O)c1 + ClCl ⇌ O=[N+]([O-])c1cncc(O)c1Cl + Cl	-100
O=[N+]([O-])c1cncc(O)c1 + ClCl ⇌ O=[N+]([O-])c1cnc(Cl)c(O)c1 + Cl	-134
O=[N+]([O-])c1cncc(O)c1 + 3 [H][H] ⇌ Nc1cncc(O)c1 + 2 O	-469
O=[N+]([O-])c1cncc(O)c1 + O[N+](=O)[O-] ⇌ O=[N+]([O-])c1cncc(O)c1[N+](=O)[O-] + O	-83
CSc1coc(Cl)n1 + O[N+](=O)[O-] ⇌ CSc1nc(Cl)oc1[N+](=O)[O-] + O	-99
CSc1coc(Cl)n1 + ClCl ⇌ ClCSc1coc(Cl)n1 + Cl	-112
CSc1coc(Cl)n1 + ClCl ⇌ CSc1nc(Cl)oc1Cl + Cl	-102
CSc1coc(Cl)n1 + OO ⇌ CS(=O)c1coc(Cl)n1 + O	-204
NC(=O)COC(=O)C(O)S + C ⇌ CC(O)S + NC(=O)COC=O	30
NC(=O)COC(=O)C(O)S ⇌ NC(=O)COC(=O)C(=O)S + [H][H]	67
NC(=O)COC(=O)C(O)S + O ⇌ NC(=O)CO + O=C(O)C(O)S	15
NC(=O)COC(=O)C(O)S + ClCl ⇌ NC(=O)COC(=O)C(O)(S)Cl + Cl	-100
NC(=O)COC(=O)C(O)S + ClCl ⇌ NC(=O)C(Cl)OC(=O)C(O)S + Cl	-102
NC(=O)COC(=O)C(O)S + C ⇌ CCOC(=O)C(O)S + NC=O	30
NC(=O)COC(=O)C(O)S + O ⇌ N + O=C(O)COC(=O)C(O)S	15
C=CCC(=O)OP(=O)(O)O + Cl ⇌ CC(Cl)CC(=O)OP(=O)(O)O	-72
C=CCC(=O)OP(=O)(O)O + C ⇌ C=CC + CC(=O)OP(=O)(O)O	5
C=CCC(=O)OP(=O)(O)O + Cl ⇌ O=C(CCCCl)OP(=O)(O)O	-68
C=CCC(=O)OP(=O)(O)O + BrBr ⇌ O=C(CC(Br)CBr)OP(=O)(O)O	-118
C=CCC(=O)OP(=O)(O)O + Br ⇌ O=C(CCCBr)OP(=O)(O)O	-77
C=CCC(=O)OP(=O)(O)O + ClCl ⇌ C=CC(Cl)C(=O)OP(=O)(O)O + Cl	-102
C=CCC(=O)OP(=O)(O)O + C=CC=C ⇌ O=C(CC1CC=CCC1)OP(=O)(O)O	-172
C=CCC(=O)OP(=O)(O)O + O ⇌ O=C(CCCO)OP(=O)(O)O	-51
COC(=O)CNOC(C)=O + O ⇌ CC(=O)ONCC(=O)O + CO	19
COC(=O)CNOC(C)=O + C ⇌ CCNOC(C)=O + COC=O	29
COC(=O)CNOC(C)=O + ClCl ⇌ COC(=O)CNOC(=O)CCl + Cl	-95
COC(=O)CNOC(C)=O + ClCl ⇌ CC(=O)ONCC(=O)OCCl + Cl	-120
COC(=O)CNOC(C)=O + C ⇌ CC + COC(=O)CNOC=O	40
CC(=O)Oc1ccc2cccc(F)c2c1 + ClCl ⇌ O=C(CCl)Oc1ccc2cccc(F)c2c1 + Cl	-95
CC(=O)Oc1ccc2cccc(F)c2c1 + ClCl ⇌ CC(=O)Oc1ccc2ccc(Cl)c(F)c2c1 + Cl	-112
CC(=O)Oc1ccc2cccc(F)c2c1 + O[N+](=O)[O-] ⇌ CC(=O)Oc1ccc2cccc(F)c2c1[N+](=O)[O-] + O	-87
CC(=O)Oc1ccc2cccc(F)c2c1 + O ⇌ CC(=O)O + Oc1ccc2cccc(F)c2c1	-11
CC(=O)Oc1ccc2cccc(F)c2c1 + C ⇌ CC + O=COc1ccc2cccc(F)c2c1	43
CC(=O)Oc1ccc2cccc(F)c2c1 + O[N+](=O)[O-] ⇌ CC(=O)Oc1cc([N+](=O)[O-])c2cccc(F)c2c1 + O	-106
CC(=O)Oc1ccc2cccc(F)c2c1 + ClCl ⇌ CC(=O)Oc1cc(Cl)c2cccc(F)c2c1 + Cl	-119
Oc1cccc(C(F)(F)F)c1C(F)c1ccccc1 + C ⇌ Cc1cccc(O)c1C(F)c1ccccc1 + FC(F)F	16
Oc1cccc(C(F)(F)F)c1C(F)c1ccccc1 + ClCl ⇌ Oc1cccc(C(F)(F)F)c1C(F)c1ccc(Cl)cc1 + Cl	-122
Oc1cccc(C(F)(F)F)c1C(F)c1ccccc1 + ClCl ⇌ Oc1cccc(C(F)(F)F)c1C(F)c1ccccc1Cl + Cl	-119
Oc1cccc(C(F)(F)F)c1C(F)c1ccccc1 + O[N+](=O)[O-] ⇌ O=[N+]([O-])c1ccccc1C(F)c1c(O)cccc1C(F)(F)F + O	-105
Oc1cccc(C(F)(F)F)c1C(F)c1ccccc1 + ClCl ⇌ Oc1cccc(C(F)(F)F)c1C(F)(Cl)c1ccccc1 + Cl	-91
Oc1cccc(C(F)(F)F)c1C(F)c1ccccc1 + O[N+](=O)[O-] ⇌ O=[N+]([O-])c1cccc(C(F)c2c(O)cccc2C(F)(F)F)c1 + O	-125
Oc1cccc(C(F)(F)F)c1C(F)c1ccccc1 + C ⇌ Cc1ccccc1 + Oc1cccc(C(F)(F)F)c1CF	22
N#CCC(=O)Nc1cccc(C2CC2)c1 + O ⇌ N#CCC(=O)O + Nc1cccc(C2CC2)c1	26
N#CCC(=O)Nc1cccc(C2CC2)c1 + ClCl ⇌ N#CCC(=O)Nc1cccc(C2(Cl)CC2)c1 + Cl	-115
N#CCC(=O)Nc1cccc(C2CC2)c1 + C ⇌ C#N + CCC(=O)Nc1cccc(C2CC2)c1	36
N#CCC(=O)Nc1cccc(C2CC2)c1 + O[N+](=O)[O-] ⇌ N#CCC(=O)Nc1cc(C2CC2)cc([N+](=O)[O-])c1 + O	-124
N#CCC(=O)Nc1cccc(C2CC2)c1 + O ⇌ NC(=O)CC(=O)Nc1cccc(C2CC2)c1	-87
N#CCC(=O)Nc1cccc(C2CC2)c1 + [H][H] ⇌ CC(C)c1cccc(NC(=O)CC#N)c1	-152
N#CCC(=O)Nc1cccc(C2CC2)c1 + O[N+](=O)[O-] ⇌ N#CCC(=O)Nc1ccc([N+](=O)[O-])c(C2CC2)c1 + O	-113
N#CCC(=O)Nc1cccc(C2CC2)c1 + ClCl ⇌ N#CCC(=O)Nc1cc(C2CC2)ccc1Cl + Cl	-122
C=CC1CCCC1CC + ClCl ⇌ C=CC1CCC(Cl)C1CC + Cl	-135
C=CC1CCCC1CC + C ⇌ C=CC1CCCC1C + CC	11
C=CC1CCCC1CC + ClCl ⇌ C=CC1CCCC1(Cl)CC + Cl	-142
C=CC1CCCC1CC + C ⇌ C=C + CCC1CCCC1C	24
C=CC1CCCC1CC + Cl ⇌ CCC1CCCC1C(C)Cl	-72
C=CC1CCCC1CC + [H][H] ⇌ CCC1CCCC1CC	-122
C=CC1CCCC1CC + O ⇌ CCC1CCCC1C(C)O	-48
C=CC1CCCC1CC + C=CC=C ⇌ CCC1CCCC1C1CC=CCC1	-161